One bond to hydrogen stretched or pressed, computed positions (Å) and forces (kJ/mol/Å, ±0.9). Atoms in the order of the SMILES, hydrogens last

molecule,bond,relaxed length (Å),length (Å),"force on H, away from its neighbour (kJ/mol/Å)",energy above the relaxed shape (kJ/mol)
O=[N+]([O-])CCc1ccc(F)cc1,C4–H13,1.088,1.306,-385.7,51.5

# O=[N+]([O-])CCc1ccc(F)cc1

atom x y z Fx Fy Fz
O1 0.361 -1.395 2.711 1.0 -0.3 -3.2
N2 0.945 -0.377 2.370 -10.5 3.0 17.7
O3 2.149 -0.277 2.205 -2.3 3.8 -2.3
C4 0.108 0.844 2.146 -114.1 84.6 300.3
C5 -1.037 0.538 1.193 -11.4 2.1 19.5
C6 -0.555 0.136 -0.175 5.6 -1.0 3.2
C7 -0.247 1.107 -1.129 0.7 -0.5 0.0
C8 0.238 0.754 -2.381 0.2 -0.9 -2.2
C9 0.413 -0.589 -2.664 0.9 3.0 -2.4
F10 0.880 -0.940 -3.873 -1.3 0.7 2.8
C11 0.121 -1.579 -1.746 0.2 -3.7 -0.1
C12 -0.365 -1.207 -0.498 -0.5 1.5 0.8
H13 -0.329 1.186 3.328 132.6 -101.0 -347.8
H14 0.787 1.596 1.758 -3.8 6.3 16.1
H15 -1.646 1.440 1.126 0.9 -0.9 -0.1
H16 -1.655 -0.246 1.628 1.7 1.7 -2.2
H17 -0.394 2.153 -0.893 -0.3 1.3 -0.2
H18 0.474 1.495 -3.130 0.3 -0.1 0.0
H19 0.272 -2.616 -2.009 0.0 0.4 0.1
H20 -0.594 -1.969 0.234 0.1 0.2 0.0